## Calculated isomers (isolated molecules, 298.15 K)

### C8H14N4O4S (±0.3 kcal/mol)

| isomer | ΔH relative to the lowest isomer listed (kcal/mol) |
| --- | --- |
| NS(=O)(=O)[C@@H]1C[C@@]2(/C=N/O)CN[C@H]2[C@H]1/C=N/O | 0.0 |
| NS(=O)(=O)[C@@H]1C[C@@]2(/C=N\O)CN[C@H]2[C@H]1/C=N/O | 0.4 |
| NS(=O)(=O)[C@@H]1C[C@@]2(/C=N/O)CN[C@@H]2[C@@H]1/C=N\O | 33.2 |
| NS(=O)(=O)[C@@H]1C[C@@]2(/C=N\O)CN[C@@H]2[C@@H]1/C=N/O | 35.6 |

### C7H13ClO (±0.4 kcal/mol)

| isomer | ΔH relative to the lowest isomer listed (kcal/mol) |
| --- | --- |
| OC[C@@H]1CCCC[C@@H]1Cl | 0.0 |
| OC[C@@H]1CCC[C@H](Cl)C1 | 0.3 |
| CC(=O)CCCCCCl | 3.5 |
| CC(C)(C)CC(=O)CCl | 4.8 |
| CO[C@H]1CC[C@H](Cl)CC1 | 8.2 |
| CO[C@@H]1CCC[C@@H](Cl)C1 | 8.4 |
| CO[C@@H]1CCCC[C@H]1Cl | 9.5 |
| CC(C)C/C(O)=C/CCl | 12.2 |
| CC(C)(C)/C=C/[C@@H](O)Cl | 14.7 |
| CC(C)/C=C/OCCCl | 26.5 |
| C=CCCC[C@@H](Cl)OC | 27.7 |
| CO[C@@H](Cl)CCC1CC1 | 33.2 |

### C7H13NOS (±0.2 kcal/mol)

| isomer | ΔH relative to the lowest isomer listed (kcal/mol) |
| --- | --- |
| C[S@@](=O)[C@H]1C[C@@H]1/C=C/CN | 0.0 |
| C[S@@](=O)[C@@H]1C[C@H]1/C=C\CN | 1.3 |
| C[S@@](=O)[C@@H]1C[C@@H]1/C=C/CN | 2.2 |
| C[S@@](=O)[C@@H]1C[C@@H]1/C=C\CN | 3.7 |

### C12H16Cl2N2S (±0.3 kcal/mol)

| isomer | ΔH relative to the lowest isomer listed (kcal/mol) |
| --- | --- |
| CC[C@@]1(S[C@@H]2CCCc3[nH]nc(Cl)c32)C[C@H]1Cl | 0.0 |
| CC[C@@]1(S[C@H]2CCCc3[nH]nc(Cl)c32)C[C@H]1Cl | 0.3 |
| CC[C@@]1(S[C@@H]2CCCc3[nH]nc(Cl)c32)C[C@@H]1Cl | 0.7 |
| CC[C@@]1(S[C@H]2CCCc3[nH]nc(Cl)c32)C[C@@H]1Cl | 2.2 |